## Reaction enthalpies from bond strengths, computed (gas phase, 298.15 K, bond dissociation enthalpies in kcal/mol, from a machine-learned potential, ±0.6 kcal/mol)

CC(=O)c1cccc(CCC(C)(C)C)c1 + [H][H] (hydrogen) -> CC(C)(C)C (neopentane) + CC(=O)c1cccc(C)c1; broken C-C in CC(=O)c1cccc(CCC(C)(C)C)c1 77.6, H-H in [H][H] (hydrogen) 104.1; formed C-H in CC(C)(C)C (neopentane) 102.5, C-H in CC(=O)c1cccc(C)c1 89.9; ΔH 181.7 - 192.4 = -10.7 kcal/mol